## Computed heats of reaction (isolated molecules, 298.15 K, ±3 kJ/mol)

reaction,type,ΔH (kJ/mol),ΔG (kJ/mol),log10 K
CS(=O)(=O)c1cccc(OCN)c1 + chlorine (ClCl) = CS(=O)(=O)c1cccc(OC(N)Cl)c1 + hydrogen chloride (Cl),chlorination of a saturated carbon,-133.1,-129.3,22.7
CS(=O)(=O)c1cccc(OCN)c1 + nitric acid (O[N+](=O)[O-]) = CS(=O)(=O)c1cc(OCN)cc([N+](=O)[O-])c1 + water (O),nitration of the aromatic ring with nitric acid,-117.9,-111.7,19.6
CS(=O)(=O)c1cccc(OCN)c1 + nitric acid (O[N+](=O)[O-]) = CS(=O)(=O)c1cccc(OCN)c1[N+](=O)[O-] + water (O),nitration of the aromatic ring with nitric acid,-85.8,-78.2,13.7
CS(=O)(=O)c1cccc(OCN)c1 + chlorine (ClCl) = CS(=O)(=O)c1ccc(Cl)c(OCN)c1 + hydrogen chloride (Cl),chlorination of the aromatic ring,-115.0,-112.8,19.8
CS(=O)(=O)c1cccc(OCN)c1 + chlorine (ClCl) = NCOc1cccc(S(=O)(=O)CCl)c1 + hydrogen chloride (Cl),chlorination of a saturated carbon,-98.4,-93.6,16.4
CS(=O)(=O)c1cccc(OCN)c1 + chlorine (ClCl) = CS(=O)(=O)c1cc(Cl)cc(OCN)c1 + hydrogen chloride (Cl),chlorination of the aromatic ring,-118.8,-116.6,20.4
CS(=O)(=O)c1cccc(OCS)c1 + nitric acid (O[N+](=O)[O-]) = CS(=O)(=O)c1cccc(OCS)c1[N+](=O)[O-] + water (O),nitration of the aromatic ring with nitric acid,-80.3,-72.4,12.7
CS(=O)(=O)c1cccc(OCS)c1 + chlorine (ClCl) = CS(=O)(=O)c1ccc(Cl)c(OCS)c1 + hydrogen chloride (Cl),chlorination of the aromatic ring,-106.6,-105.8,18.5
CS(=O)(=O)c1cccc(OCS)c1 + nitric acid (O[N+](=O)[O-]) = CS(=O)(=O)c1ccc([N+](=O)[O-])c(OCS)c1 + water (O),nitration of the aromatic ring with nitric acid,-95.6,-90.0,15.8
CS(=O)(=O)c1cccc(OCS)c1 + chlorine (ClCl) = CS(=O)(=O)c1cccc(OCS)c1Cl + hydrogen chloride (Cl),chlorination of the aromatic ring,-95.2,-91.3,16.0
CS(=O)(=O)c1cccc(OCS)c1 + chlorine (ClCl) = O=S(=O)(CCl)c1cccc(OCS)c1 + hydrogen chloride (Cl),chlorination of a saturated carbon,-96.6,-93.2,16.3
CS(=O)(=O)c1cccc(OCS)c1 + chlorine (ClCl) = CS(=O)(=O)c1cccc(OC(S)Cl)c1 + hydrogen chloride (Cl),chlorination of a saturated carbon,-112.8,-110.2,19.3
CS(=O)(=O)c1cccc(OC[N+](=O)[O-])c1 + chlorine (ClCl) = CS(=O)(=O)c1cc(Cl)cc(OC[N+](=O)[O-])c1 + hydrogen chloride (Cl),chlorination of the aromatic ring,-116.3,-113.9,19.9
CS(=O)(=O)c1cccc(OC[N+](=O)[O-])c1 + nitric acid (O[N+](=O)[O-]) = CS(=O)(=O)c1cc(OC[N+](=O)[O-])ccc1[N+](=O)[O-] + water (O),nitration of the aromatic ring with nitric acid,-89.6,-82.4,14.4
CS(=O)(=O)c1cccc(OC[N+](=O)[O-])c1 + chlorine (ClCl) = O=[N+]([O-])COc1cccc(S(=O)(=O)CCl)c1 + hydrogen chloride (Cl),chlorination of a saturated carbon,-93.1,-89.9,15.7
CS(=O)(=O)c1cccc(OC[N+](=O)[O-])c1 + 3 hydrogen ([H][H]) = CS(=O)(=O)c1cccc(OCN)c1 + 2 water (O),reduction of the nitro group with hydrogen,-464.8,-452.8,79.3
CS(=O)(=O)c1cccc(OC[N+](=O)[O-])c1 + chlorine (ClCl) = CS(=O)(=O)c1ccc(Cl)c(OC[N+](=O)[O-])c1 + hydrogen chloride (Cl),chlorination of the aromatic ring,-110.9,-108.5,19.0
CS(=O)(=O)c1cccc(OC[N+](=O)[O-])c1 + nitric acid (O[N+](=O)[O-]) = CS(=O)(=O)c1cccc(OC[N+](=O)[O-])c1[N+](=O)[O-] + water (O),nitration of the aromatic ring with nitric acid,-80.6,-72.6,12.7
CS(=O)(=O)c1cccc(OC[N+](=O)[O-])c1 + chlorine (ClCl) = CS(=O)(=O)c1cccc(OC(Cl)[N+](=O)[O-])c1 + hydrogen chloride (Cl),chlorination of a saturated carbon,-98.3,-95.8,16.8
CSCOc1cccc(Br)c1 + chlorine (ClCl) = ClCSCOc1cccc(Br)c1 + hydrogen chloride (Cl),chlorination of a saturated carbon,-114.1,-109.3,19.1
CSCOc1cccc(Br)c1 + hydrogen peroxide (OO) = CS(=O)COc1cccc(Br)c1 + water (O),oxidation of the sulfur atom with hydrogen peroxide,-204.3,-197.1,34.5
CSCOc1cccc(Br)c1 + hydrogen chloride (Cl) = CSCOc1cccc(Cl)c1 + hydrogen bromide (Br),exchange of bromine for chlorine,4.6,4.3,-0.7
CSCOc1cccc(Br)c1 + chlorine (ClCl) = CSCOc1ccc(Cl)c(Br)c1 + hydrogen chloride (Cl),chlorination of the aromatic ring,-112.5,-109.6,19.2
CSCOc1cccc(Br)c1 + nitric acid (O[N+](=O)[O-]) = CSCOc1cc(Br)cc([N+](=O)[O-])c1 + water (O),nitration of the aromatic ring with nitric acid,-122.2,-115.5,20.2
CSCOc1cccc(Br)c1 + chlorine (ClCl) = CSC(Cl)Oc1cccc(Br)c1 + hydrogen chloride (Cl),chlorination of a saturated carbon,-118.8,-115.6,20.3
CSCOc1cccc(Br)c1 + chlorine (ClCl) = CSCOc1cc(Br)ccc1Cl + hydrogen chloride (Cl),chlorination of the aromatic ring,-114.4,-111.9,19.6
CSCOc1cccc(Br)c1 + nitric acid (O[N+](=O)[O-]) = CSCOc1ccc([N+](=O)[O-])c(Br)c1 + water (O),nitration of the aromatic ring with nitric acid,-99.9,-93.3,16.4